Bonds broken and formed (calculated, isolated molecules, 298.15 K, bond dissociation enthalpies in kJ/mol, ±2 kJ/mol)

C#CCC(=O)NCS(C)(=O)=O + chlorine, ClCl -> CS(=O)(=O)CNC(=O)CCl + chloroacetylene, C#CCl: ΔH -39 kJ/mol
  broken: C-C in C#CCC(=O)NCS(C)(=O)=O 508, Cl-Cl in chlorine, ClCl 242
  formed: C-Cl in CS(=O)(=O)CNC(=O)CCl 330, C-Cl in chloroacetylene, C#CCl 459

C#CCCC(=O)NC + hydrogen peroxide, OO -> CNC(=O)CO + hydroxymethylacetylene, C#CCO: ΔH -197 kJ/mol
  broken: C-C in C#CCCC(=O)NC 315, O-O in hydrogen peroxide, OO 210
  formed: C-O in CNC(=O)CO 385, C-O in hydroxymethylacetylene, C#CCO 337

C#CCCC(=O)NCc1ccc(C(F)(F)F)cc1 + water, O -> O=C(CO)NCc1ccc(C(F)(F)F)cc1 + propyne, C#CC: ΔH 49 kJ/mol
  broken: C-C in C#CCCC(=O)NCc1ccc(C(F)(F)F)cc1 320, O-H in water, O 496
  formed: C-O in O=C(CO)NCc1ccc(C(F)(F)F)cc1 384, C-H in propyne, C#CC 383